Calculated geometry (isolated molecules, Å, at the energy minimum):

24
C6H12O4S2
O 1.248 -3.332 1.913
O -0.188 0.963 1.589
C -0.427 1.796 -1.485
O -1.272 0.821 -3.474
H 0.016 -0.185 -2.189
C -0.744 -0.049 1.222
H 0.757 1.117 -3.132
H 3.255 -1.257 1.901
S 1.138 -2.005 1.386
C 2.267 -0.960 2.245
H -0.481 2.804 -1.900
H -1.142 0.146 -4.141
H 2.056 0.074 1.989
H -1.865 2.220 0.079
H 2.166 -1.135 3.312
C -0.148 0.814 -2.600
C -1.738 1.533 -0.754
H 0.402 1.774 -0.779
S -1.879 -0.145 -0.103
H -1.166 -2.164 1.548
C -0.473 -1.389 1.871
H -0.485 -1.302 2.956
H -2.582 1.631 -1.433
O 1.285 -1.770 -0.021

Structure: CS(=O)(=O)CC(=O)SCCCO